Calculated geometry (isolated molecules, Å, at the energy minimum)

22
C7H12N2O
C -1.400 -0.344 1.081
H -1.271 0.598 1.607
H -1.647 -1.200 -1.772
H -1.578 -2.208 -0.509
N 0.134 2.409 -0.095
C 0.607 -0.787 0.619
C 0.455 0.295 -1.191
C -0.564 -0.432 -0.241
H 0.079 4.129 0.623
H -0.125 -1.400 2.688
H 0.865 0.148 1.120
C 1.521 -0.771 -0.639
O 0.683 3.699 0.014
H 1.483 -1.670 -1.242
H 1.707 2.127 -1.373
C 0.827 1.700 -0.894
H 2.544 -0.424 -0.509
H -2.455 -0.611 1.022
H -0.697 -2.450 1.375
N -1.025 -1.563 -1.059
C -0.383 -1.441 1.632
H 0.239 0.196 -2.257
SMILES: N[C@@]12CC[C@H]1C[C@@H]2/C=N/O

25
C8H15NS
H -0.222 -1.132 -1.876
H 1.573 0.660 -1.983
H -0.948 -2.718 0.297
C 1.130 -0.141 0.665
H 0.684 1.965 0.623
H -2.975 -0.153 -0.432
C -0.194 -0.837 0.229
H -1.145 1.615 -0.961
C 0.944 1.335 -1.394
H 0.768 0.807 2.673
H -1.579 -0.867 1.997
C -0.522 0.955 -1.572
S -2.480 -1.013 -1.331
C -0.743 -0.493 -1.155
N -0.051 -2.270 0.450
H 1.118 2.343 -1.775
H 0.592 -2.660 -0.230
H -0.846 1.081 -2.604
H 2.347 1.580 0.243
C -0.858 -0.232 1.487
H -1.306 0.741 1.284
C 1.318 1.257 0.079
H 0.820 -0.975 2.677
H 2.019 -0.753 0.506
C 0.556 -0.094 2.100
SMILES: N[C@@]12CC[C@@H]1CCC[C@@H]2S